**Computed conformers of O=[N+]([O-])[C@@H]1C[C@H]1CCO (gas phase, atoms numbered as in the SMILES, hydrogens last, from a machine-learned potential, ±0.004 eV)**

conformer: shape | energy above the lowest (eV)
1: O1-N2-C4-C5 -152°; C5-C6-C7-C8 152°; C6-C7-C8-O9 62°; C7-C8-O9-H18 -175° | 0.000
2: O1-N2-C4-C5 31°; C5-C6-C7-C8 152°; C6-C7-C8-O9 179°; C7-C8-O9-H18 179° | 0.019
3: O1-N2-C4-C5 -149°; C5-C6-C7-C8 150°; C6-C7-C8-O9 64°; C7-C8-O9-H18 -81° | 0.028
4: O1-N2-C4-C5 -149°; C5-C6-C7-C8 -88°; C6-C7-C8-O9 -60°; C7-C8-O9-H18 -70° | 0.030
5: O1-N2-C4-C5 125°; C5-C6-C7-C8 -85°; C6-C7-C8-O9 179°; C7-C8-O9-H18 178° | 0.239